**Enthalpies of isomers (computed, isolated molecules, 298.15 K, ±0.2 kcal/mol)**

**C6H10ClNO**

isomer,enthalpy above the lowest of these (kcal/mol)
C=C[C@@H](CO)N/C=C\Cl,25.4
CC(=O)N[C@@H]1C[C@@H]1CCl,0.0

**C7H6F3NO2**

isomer,enthalpy above the lowest of these (kcal/mol)
C#CC/C=N\OC(=O)CC(F)(F)F,0.0
C#CC/C=N/OC(=O)CC(F)(F)F,0.5

**C12H12FNO2**

isomer,enthalpy above the lowest of these (kcal/mol)
C=CO[C@@H](/C=C/C(N)=O)c1ccc(F)cc1,0.0
C=CO[C@@H](/C=C\C(N)=O)c1ccc(F)cc1,0.1

**C8H13NO2S**

isomer,enthalpy above the lowest of these (kcal/mol)
C=C[C@@H](N/C=C/[S@](C)=O)[C@@H]1CO1,1.1
C=C[C@@H](N/C=C/[S@@](C)=O)[C@@H]1CO1,1.0
C=C[C@@H](N/C=C/[S@@](C)=O)[C@H]1CO1,0.9
C=C[C@@H](N/C=C\[S@@](C)=O)[C@H]1CO1,0.0